Calculated positions (bohr) and forces (hartree/bohr, ±0.00018), distorted molecules. Atoms in the order of the SMILES, hydrogens last

O=P(O)(O)OC[C@@H](O)Br

Energy above the relaxed shape: 0.0049 hartree

atom,x (bohr),y (bohr),z (bohr),Fx (hartree/bohr),Fy (hartree/bohr),Fz (hartree/bohr)
O1,-1.703,1.395,-2.746,-0.0156,0.0202,-0.0027
P2,-0.466,-1.022,-2.513,0.0165,-0.0137,0.0075
O3,0.919,-1.797,-4.974,0.0060,0.0050,-0.0123
O4,-2.064,-3.461,-1.997,-0.0006,0.0018,-0.0026
O5,1.589,-1.009,-0.355,-0.0014,-0.0174,-0.0011
C6,2.031,0.968,1.410,0.0142,0.0079,-0.0294
C7,-0.211,1.799,2.926,0.0048,-0.0132,0.0057
O8,-1.817,3.370,1.852,-0.0173,0.0204,-0.0170
Br9,-2.009,-1.333,4.170,-0.0005,-0.0050,0.0012
H10,1.428,-3.522,-5.103,0.0005,-0.0050,0.0014
H11,-2.610,-3.464,-0.269,-0.0052,-0.0030,0.0100
H12,3.558,0.292,2.595,-0.0020,-0.0006,0.0035
H13,2.729,2.562,0.232,-0.0046,-0.0019,0.0153
H14,0.426,2.580,4.661,0.0050,0.0062,0.0162
H15,-2.045,2.957,0.051,0.0004,-0.0017,0.0044

Bond to hydrogen, length, relaxed length, force on H away from its neighbour:
O3–H10 1.803 1.817 0.0048
O4–H11 1.812 1.830 0.0111
C6–H12 2.048 2.053 0.0007
C6–H13 2.101 2.060 -0.0115
C7–H14 2.006 2.051 0.0180
O8–H15 1.862 1.852 -0.0039

C=C(C)C[C@@H](CN)c1ccc(F)cc1

Energy above the relaxed shape: 0.0914 hartree

atom,x (bohr),y (bohr),z (bohr),Fx (hartree/bohr),Fy (hartree/bohr),Fz (hartree/bohr)
C1,-2.131,-3.964,3.506,0.0154,-0.0018,-0.0360
C2,-1.091,-4.011,1.212,-0.0013,0.0066,-0.0034
C3,1.330,-5.433,0.725,-0.0042,0.0209,-0.0407
C4,-2.212,-2.539,-0.955,0.0129,0.0152,-0.0136
C5,-0.372,-0.475,-2.136,0.0086,-0.0314,0.0474
C6,-1.571,0.915,-4.178,-0.1377,-0.0611,-0.0224
N7,-0.089,2.580,-5.272,0.0319,0.0400,-0.1432
C8,0.554,1.284,-0.057,-0.0218,0.0166,0.0035
C9,-1.244,2.740,1.370,0.0825,-0.0393,-0.0304
C10,-0.313,4.330,3.154,-0.0503,0.0542,0.0507
C11,2.226,4.709,3.631,-0.0210,-0.1268,-0.1261
F12,2.995,6.203,5.184,0.0451,0.0924,0.0971
C13,3.997,3.196,2.162,0.0036,0.0644,0.0538
C14,3.142,1.632,0.357,-0.0723,0.0147,0.0220
H15,-3.775,-2.963,3.827,-0.0309,0.0192,0.0090
H16,-1.281,-4.958,4.952,0.0132,-0.0190,0.0313
H17,1.877,-6.521,2.308,0.0054,-0.0140,0.0140
H18,1.148,-6.593,-1.044,0.0015,0.0051,0.0187
H19,2.850,-4.052,0.284,-0.0064,-0.0079,0.0047
H20,-2.648,-3.771,-2.500,0.0004,-0.0148,-0.0114
H21,-4.050,-1.666,-0.583,0.0052,0.0017,0.0114
H22,1.280,-1.427,-2.933,-0.0002,-0.0018,0.0018
H23,-3.458,1.810,-3.501,0.0194,-0.0155,0.0004
H24,-2.340,-0.480,-5.850,0.0185,0.0234,0.0426
H25,0.624,3.829,-4.286,0.0412,0.0640,0.0660
H26,-0.810,3.609,-6.840,0.0078,-0.0295,0.0284
H27,-3.096,2.388,0.978,-0.0509,-0.0002,-0.0027
H28,-1.825,5.499,4.299,0.0365,-0.0219,-0.0205
H29,5.996,3.666,2.516,-0.0099,-0.0100,-0.0049
H30,4.278,0.642,-0.741,0.0576,-0.0434,-0.0477

Bond to hydrogen, length, relaxed length, force on H away from its neighbour:
C1–H15 1.951 2.043 0.0374
C1–H16 1.950 2.045 0.0387
C3–H17 1.997 2.054 0.0202
C3–H18 2.123 2.063 -0.0185
C3–H19 2.100 2.064 -0.0108
C4–H20 2.024 2.069 0.0176
C4–H21 2.069 2.063 -0.0019
C5–H22 2.067 2.064 0.0000
C6–H23 2.195 2.075 -0.0229
C6–H24 2.309 2.063 -0.0511
N7–H25 1.744 1.913 0.1000
N7–H26 2.009 1.911 -0.0401
C9–H27 1.925 2.045 0.0495
C10–H28 2.228 2.040 -0.0468
C13–H29 2.084 2.041 -0.0126
C14–H30 1.864 2.045 0.0862

OC/C=C/C=C\C=C\Cc1ccccc1

Energy above the relaxed shape: 0.0191 hartree

atom,x (bohr),y (bohr),z (bohr),Fx (hartree/bohr),Fy (hartree/bohr),Fz (hartree/bohr)
O1,0.463,-8.723,4.698,0.0042,-0.0316,0.0297
C2,0.973,-6.237,5.230,-0.0107,0.0364,0.0015
C3,3.139,-5.164,3.749,-0.0259,-0.0122,0.0156
C4,2.869,-3.286,2.138,0.0161,0.0310,-0.0257
C5,5.009,-2.238,0.675,-0.0109,0.0056,-0.0071
C6,4.911,-0.313,-1.039,-0.0285,-0.0027,0.0150
C7,2.588,1.139,-1.684,0.0328,0.0020,-0.0012
C8,2.666,3.160,-3.261,0.0041,-0.0392,0.0167
C9,0.406,4.615,-3.959,0.0056,0.0338,-0.0124
C10,-1.948,3.893,-2.616,-0.0053,-0.0058,-0.0091
C11,-3.580,2.073,-3.667,-0.0014,0.0051,0.0100
C12,-5.725,1.302,-2.424,0.0177,0.0381,0.0474
C13,-6.341,2.333,0.014,0.0345,0.0013,-0.0404
C14,-4.762,4.138,1.022,0.0206,0.0255,-0.0016
C15,-2.538,4.975,-0.336,-0.0342,-0.0166,0.0241
H16,0.287,-8.920,2.966,-0.0036,-0.0035,-0.0348
H17,1.313,-6.114,7.262,0.0011,-0.0006,-0.0019
H18,-0.740,-5.113,4.806,0.0069,0.0025,0.0046
H19,4.880,-6.072,4.026,0.0251,-0.0100,0.0011
H20,1.072,-2.331,1.904,-0.0025,-0.0043,0.0015
H21,6.822,-3.121,0.975,0.0026,-0.0019,0.0020
H22,6.642,0.292,-1.893,0.0069,0.0017,-0.0060
H23,0.883,0.597,-0.723,-0.0061,0.0008,-0.0010
H24,4.456,3.536,-4.177,-0.0002,0.0061,-0.0014
H25,0.836,6.642,-3.521,-0.0052,-0.0120,-0.0070
H26,0.174,4.487,-6.029,-0.0021,0.0026,0.0063
H27,-3.214,1.253,-5.474,0.0070,-0.0020,-0.0094
H28,-6.862,-0.038,-3.227,-0.0295,-0.0322,-0.0190
H29,-7.967,1.772,0.962,-0.0260,-0.0099,0.0147
H30,-5.237,5.111,2.811,0.0040,-0.0105,-0.0120
H31,-1.350,6.393,0.510,0.0027,0.0026,-0.0001

Bond to hydrogen, length, relaxed length, force on H away from its neighbour:
O1–H16 1.752 1.813 0.0352
C2–H17 2.064 2.057 -0.0017
C2–H18 2.092 2.069 -0.0052
C3–H19 1.983 2.051 0.0268
C4–H20 2.048 2.049 0.0000
C5–H21 2.039 2.049 0.0034
C6–H22 2.023 2.050 0.0089
C7–H23 2.031 2.045 0.0044
C8–H24 2.046 2.052 0.0016
C9–H25 2.118 2.066 -0.0140
C9–H26 2.087 2.068 -0.0062
C11–H27 2.018 2.044 0.0105
C12–H28 1.932 2.044 0.0476
C13–H29 1.964 2.042 0.0314
C14–H30 2.091 2.043 -0.0161
C15–H31 2.034 2.045 0.0033